# Calculated electron affinities of radicals (gas phase, 298.15 K, machine-learned potential, ±2 kJ/mol)

radical,anion,electron affinity (kJ/mol)
CC([CH]C#N)CC#N,CC([CH-]C#N)CC#N,191
CC([CH]C#N)CC(N)=O,CC([CH-]C#N)CC(N)=O,199
CC([CH]C(N)=O)CC#N,CC([CH-]C(N)=O)CC#N,195
CC(CC#N)CC([NH])=O,CC(CC#N)CC([NH-])=O,314